# Bonds broken and formed, calculated (isolated molecules, 298.15 K, bond dissociation enthalpies in kJ/mol, ±2 kJ/mol)

CS(=O)(=O)C1COC(CO)C1 + C (methane) → CCO (ethanol) + CS(=O)(=O)C1CCOC1: ΔH 35.6 kJ/mol
  broken: C-C in CS(=O)(=O)C1COC(CO)C1 355.9, C-H in C (methane) 438.0
  formed: C-C in CCO (ethanol) 363.9, C-H in CS(=O)(=O)C1CCOC1 394.4